## Calculated geometry and vibrations (gas phase, Å, at the energy minimum)

### N#CCSC(=O)CCF, C5H6FNOS

Harmonic vibrations (cm^-1): 25, 44, 55, 111, 183, 203, 275, 321, 342, 436, 486, 512, 543, 722, 745, 868, 876, 951, 966, 1041, 1082, 1122, 1225, 1235, 1274, 1284, 1389, 1429, 1439, 1453, 1516, 1764, 2299, 3054, 3080, 3086, 3110, 3141, 3148
Zero-point energy: 66.9 kcal/mol
Entropy at 298.15 K (vibrations below 60 cm^-1 counted as 60): 418.6 J/(mol K)
Rotational constants (GHz): 3.240, 0.673, 0.631

15
C5H6FNOS
H 1.116 -0.440 -2.527
S -0.251 -0.175 1.646
H -0.591 -1.745 -1.198
O -0.057 0.984 -0.710
H 0.660 -2.110 -0.009
H 1.519 -2.171 -2.374
F 2.594 -0.903 -1.249
C 0.340 -1.384 -0.755
C -0.732 1.542 1.938
C -2.118 1.795 1.558
H -0.598 1.733 3.000
C 1.383 -1.235 -1.835
H -0.071 2.184 1.361
C 0.026 -0.054 -0.107
N -3.220 1.980 1.261

### N#CCSC(=O)CCc1ccccc1, C11H11NOS

Harmonic vibrations (cm^-1): 29, 35, 57, 65, 81, 119, 177, 196, 243, 316, 340, 347, 363, 412, 473, 500, 519, 557, 589, 628, 708, 715, 744, 766, 781, 861, 863, 901, 938, 949, 966, 990, 1009, 1010, 1019, 1049, 1078, 1108, 1172, 1193, 1201, 1212, 1224, 1237, 1272, 1331, 1351, 1365, 1370, 1437, 1478, 1489, 1495, 1533, 1632, 1654, 1753, 2297, 3049, 3057, 3086, 3104, 3114, 3148, 3162, 3176, 3186, 3198, 3209
Zero-point energy: 122.5 kcal/mol
Entropy at 298.15 K (vibrations below 60 cm^-1 counted as 60): 489.2 J/(mol K)
Rotational constants (GHz): 0.848, 0.536, 0.412

25
C11H11NOS
H -2.693 1.737 -2.369
S 0.077 -2.369 0.180
C -0.550 1.294 0.219
C -1.089 -2.791 1.495
C 1.121 -1.283 1.126
C 2.201 -0.615 0.312
N -2.812 -0.870 1.924
H 1.909 1.294 1.253
C -1.752 1.482 -0.457
H 1.560 1.248 -2.426
O 0.948 -1.084 2.302
H -0.526 -2.988 2.405
C -2.050 -1.720 1.742
C -0.566 1.510 -2.550
H -0.566 1.599 -3.627
H -0.552 1.203 1.298
H -2.675 1.528 0.103
H 3.150 -0.811 0.812
C 0.652 1.202 -0.481
C 1.939 0.899 0.238
H 2.234 -1.042 -0.691
C 0.632 1.313 -1.871
H 2.778 1.366 -0.277
C -1.761 1.591 -1.842
H -1.611 -3.692 1.183